# Calculated conformers (isolated molecules, atoms numbered as in the SMILES, hydrogens last, ±0.004 eV)

## COC[C@H]1C[C@@H]1/C=C/OC(F)(F)F

conformer: shape | ΔE (eV)
1: C1-O2-C3-C4 -178°; O2-C3-C4-C5 -152°; C5-C6-C7-C8 24°; C7-C8-O9-C10 -166°; C8-O9-C10-F11 60° | 0.000
2: C1-O2-C3-C4 -179°; O2-C3-C4-C5 -153°; C5-C6-C7-C8 -105°; C7-C8-O9-C10 164°; C8-O9-C10-F11 -180° | 0.004
3: C1-O2-C3-C4 180°; O2-C3-C4-C5 -35°; C5-C6-C7-C8 25°; C7-C8-O9-C10 175°; C8-O9-C10-F11 -60° | 0.008
4: C1-O2-C3-C4 -180°; O2-C3-C4-C5 -36°; C5-C6-C7-C8 -96°; C7-C8-O9-C10 159°; C8-O9-C10-F11 60° | 0.022
5: C1-O2-C3-C4 -178°; O2-C3-C4-C5 -153°; C5-C6-C7-C8 -105°; C7-C8-O9-C10 2°; C8-O9-C10-F11 60° | 0.053

## N[C@H]1NC(=O)[C@H]1Cc1ccccc1

1: H14-N1-C2-N3 79°; C4-C6-C7-C8 45°; C6-C7-C8-C9 -67° | 0.000
2: H14-N1-C2-N3 -178°; C4-C6-C7-C8 173°; C6-C7-C8-C9 -120° | 0.031
3: H14-N1-C2-N3 -42°; C4-C6-C7-C8 -90°; C6-C7-C8-C9 52° | 0.031
4: H14-N1-C2-N3 -39°; C4-C6-C7-C8 -170°; C6-C7-C8-C9 -93° | 0.051

## N[C@H]1NC(=O)[C@@H]1Cc1ccccc1

1: H14-N1-C2-N3 77°; C4-C6-C7-C8 -56°; C6-C7-C8-C9 -99° | 0.000
2: H14-N1-C2-N3 -65°; C4-C6-C7-C8 -55°; C6-C7-C8-C9 -100° | 0.048
3: H14-N1-C2-N3 -46°; C4-C6-C7-C8 89°; C6-C7-C8-C9 -58° | 0.066
4: H14-N1-C2-N3 76°; C4-C6-C7-C8 -171°; C6-C7-C8-C9 -77° | 0.069

## CN(C)CC[C@H](Cl)Br

1: C1-N2-C4-C5 -166°; N2-C4-C5-C6 54°; C4-C5-C6-Cl7 -172° | 0.000
2: C1-N2-C4-C5 -167°; N2-C4-C5-C6 179°; C4-C5-C6-Cl7 -65° | 0.083
3: C1-N2-C4-C5 69°; N2-C4-C5-C6 171°; C4-C5-C6-Cl7 61° | 0.093
4: C1-N2-C4-C5 -65°; N2-C4-C5-C6 -177°; C4-C5-C6-Cl7 -65° | 0.125
5: C1-N2-C4-C5 -65°; N2-C4-C5-C6 100°; C4-C5-C6-Cl7 -171° | 0.146

## CCO[C@]12CC[C@H]1C[C@@H](/C=N/c1ccc3c(c1)CC3)C2

1: C1-C2-O3-C4 175°; C2-O3-C4-C5 -73°; C8-C9-C10-N11 -17°; C10-N11-C12-C13 -48° | 0.000
2: C1-C2-O3-C4 177°; C2-O3-C4-C5 -64°; C8-C9-C10-N11 -124°; C10-N11-C12-C13 47° | 0.006
3: C1-C2-O3-C4 175°; C2-O3-C4-C5 -64°; C8-C9-C10-N11 -124°; C10-N11-C12-C13 -137° | 0.007
4: C1-C2-O3-C4 172°; C2-O3-C4-C5 -66°; C8-C9-C10-N11 -128°; C10-N11-C12-C13 -49° | 0.008
5: C1-C2-O3-C4 176°; C2-O3-C4-C5 -72°; C8-C9-C10-N11 -120°; C10-N11-C12-C13 -136° | 0.087

## CCO[C@]12CC[C@@H]1C[C@H](/C=N/c1ccc3c(c1)CC3)C2

1: C1-C2-O3-C4 173°; C2-O3-C4-C5 -84°; C8-C9-C10-N11 -136°; C10-N11-C12-C13 -48° | 0.000
2: C1-C2-O3-C4 175°; C2-O3-C4-C5 -83°; C8-C9-C10-N11 -133°; C10-N11-C12-C13 47° | 0.013
3: C1-C2-O3-C4 177°; C2-O3-C4-C5 -80°; C8-C9-C10-N11 119°; C10-N11-C12-C13 -138° | 0.034
4: C1-C2-O3-C4 178°; C2-O3-C4-C5 -80°; C8-C9-C10-N11 121°; C10-N11-C12-C13 48° | 0.036
5: C1-C2-O3-C4 -179°; C2-O3-C4-C5 -79°; C8-C9-C10-N11 125°; C10-N11-C12-C13 -47° | 0.036